## Calculated geometry and vibrations (gas phase, Å, at the energy minimum)

### C#C[C@H]1CC[C@H]1[C@H]1CO1, C8H10O

Vibrational wavenumbers, cm⁻¹: 72, 125, 129, 198, 247, 270, 389, 493, 510, 562, 638, 650, 692, 756, 757, 857, 902, 929, 958, 965, 987, 1052, 1075, 1098, 1114, 1129, 1164, 1177, 1216, 1241, 1251, 1274, 1276, 1296, 1349, 1376, 1442, 1480, 1501, 1535, 2168, 3063, 3072, 3080, 3085, 3110, 3136, 3137, 3153, 3203, 3463
Zero-point energy: 418 kJ/mol
Entropy at 298.15 K (vibrations below 60 cm^-1 counted as 60): 378.9 J/(mol K)
Rotational constants (GHz): 2.435, 1.477, 1.101

19
C#C[C@H]1CC[C@H]1[C@H]1CO1
C 0.989 2.975 -0.519
C 1.058 1.777 -0.649
C 1.105 0.332 -0.781
C 1.617 -0.520 0.408
C 0.527 -1.561 0.078
C -0.231 -0.474 -0.719
C -1.319 0.217 0.048
C -2.300 -0.524 0.835
O -1.239 0.188 1.477
H 0.937 4.029 -0.403
H 1.643 0.064 -1.691
H 2.656 -0.834 0.372
H 1.408 -0.023 1.351
H 0.007 -2.004 0.923
H 0.893 -2.347 -0.579
H -0.628 -0.766 -1.692
H -1.613 1.185 -0.344
H -3.287 -0.109 0.990
H -2.224 -1.603 0.895

### C#C[C@H]1CC[C@H]1[C@@H]1CO1, C8H10O

Vibrational wavenumbers, cm⁻¹: 62, 104, 122, 195, 206, 303, 361, 426, 496, 585, 639, 650, 682, 771, 816, 853, 898, 912, 947, 969, 978, 1035, 1085, 1105, 1115, 1156, 1172, 1190, 1216, 1244, 1255, 1270, 1272, 1290, 1317, 1356, 1469, 1486, 1505, 1535, 2168, 3066, 3073, 3077, 3097, 3108, 3128, 3139, 3146, 3203, 3463
Zero-point energy: 417 kJ/mol
Entropy at 298.15 K (vibrations below 60 cm^-1 counted as 60): 384.8 J/(mol K)
Rotational constants (GHz): 2.482, 1.306, 0.985

19
C#C[C@H]1CC[C@H]1[C@@H]1CO1
C -0.908 -2.330 1.629
C -0.967 -1.618 0.658
C -1.038 -0.729 -0.493
C -2.007 0.465 -0.262
C -0.800 1.306 0.204
C 0.122 0.318 -0.543
C 1.445 -0.023 0.049
C 2.670 0.619 -0.428
O 2.355 -0.723 -0.807
H -0.858 -2.971 2.474
H -1.186 -1.310 -1.401
H -2.821 0.305 0.439
H -2.402 0.823 -1.211
H -0.757 2.353 -0.087
H -0.660 1.224 1.281
H 0.261 0.628 -1.579
H 1.426 -0.400 1.067
H 3.518 0.718 0.237
H 2.604 1.345 -1.229

### C#C[C@H]1CC[C@@H]1[C@H]1CO1, C8H10O

Vibrational wavenumbers, cm⁻¹: 73, 109, 143, 166, 223, 273, 413, 487, 499, 564, 619, 640, 648, 752, 806, 841, 901, 933, 951, 966, 1014, 1069, 1082, 1096, 1124, 1138, 1168, 1176, 1223, 1234, 1252, 1267, 1273, 1290, 1351, 1397, 1445, 1489, 1510, 1536, 2168, 3064, 3071, 3075, 3079, 3113, 3124, 3132, 3145, 3209, 3463
Zero-point energy: 417 kJ/mol
Entropy at 298.15 K (vibrations below 60 cm^-1 counted as 60): 381.9 J/(mol K)
Rotational constants (GHz): 2.254, 1.444, 0.993

19
C#C[C@H]1CC[C@@H]1[C@H]1CO1
C -1.192 -2.794 -0.810
C -1.007 -1.708 -0.316
C -0.743 -0.414 0.284
C -0.699 -0.284 1.828
C 0.458 0.723 1.663
C 0.708 0.133 0.256
C 1.093 1.062 -0.848
C 0.460 1.003 -2.163
O 0.106 2.027 -1.225
H -1.366 -3.747 -1.244
H -1.409 0.346 -0.129
H -1.607 0.049 2.322
H -0.359 -1.215 2.277
H 1.273 0.685 2.380
H 0.086 1.743 1.582
H 1.415 -0.697 0.306
H 2.096 1.474 -0.788
H -0.310 0.262 -2.340
H 0.997 1.352 -3.035

### C#C[C@H]1CC[C@@H]1[C@@H]1CO1, C8H10O

Vibrational wavenumbers, cm⁻¹: 75, 98, 138, 180, 218, 268, 390, 495, 516, 564, 614, 642, 646, 763, 802, 841, 901, 934, 953, 972, 1014, 1047, 1072, 1099, 1120, 1153, 1171, 1178, 1225, 1236, 1250, 1267, 1271, 1289, 1357, 1393, 1443, 1488, 1509, 1533, 2169, 3064, 3072, 3075, 3079, 3112, 3129, 3131, 3145, 3206, 3464
Zero-point energy: 417 kJ/mol
Entropy at 298.15 K (vibrations below 60 cm^-1 counted as 60): 382.9 J/(mol K)
Rotational constants (GHz): 3.034, 1.109, 0.907

19
C#C[C@H]1CC[C@@H]1[C@@H]1CO1
C -3.409 0.735 -0.398
C -2.204 0.767 -0.431
C -0.753 0.792 -0.417
C -0.026 1.820 0.487
C 1.025 0.735 0.801
C -0.000 -0.328 0.356
C 0.457 -1.509 -0.437
C 1.805 -2.054 -0.300
O 1.456 -1.245 -1.427
H -4.470 0.714 -0.378
H -0.359 0.844 -1.432
H 0.309 2.740 0.016
H -0.634 2.055 1.358
H 1.857 0.776 0.099
H 1.402 0.674 1.819
H -0.610 -0.661 1.198
H -0.327 -2.175 -0.783
H 2.491 -1.586 0.396
H 1.991 -3.096 -0.526

### C#C[C@H]1CC[C@H]1CC(=O)O, C8H10O2

Vibrational wavenumbers, cm⁻¹: 42, 49, 102, 152, 160, 222, 317, 345, 408, 498, 508, 586, 633, 640, 646, 661, 676, 782, 820, 888, 908, 922, 952, 994, 1031, 1088, 1114, 1154, 1164, 1202, 1219, 1247, 1265, 1271, 1292, 1308, 1356, 1379, 1437, 1460, 1486, 1505, 1813, 2165, 3052, 3064, 3077, 3080, 3100, 3106, 3125, 3145, 3462, 3773
Zero-point energy: 430 kJ/mol
Entropy at 298.15 K (vibrations below 60 cm^-1 counted as 60): 412.6 J/(mol K)
Rotational constants (GHz): 2.082, 0.958, 0.808

20
C#C[C@H]1CC[C@H]1CC(=O)O
C -0.053 2.743 0.134
C -0.508 1.653 0.383
C -1.039 0.325 0.650
C -2.260 -0.029 -0.247
C -1.294 -0.719 -1.232
C -0.263 -0.810 -0.089
C 1.198 -0.618 -0.408
C 2.047 -0.587 0.832
O 1.661 -0.794 1.953
O 3.335 -0.300 0.550
H 0.337 3.709 -0.067
H -1.158 0.184 1.721
H -2.903 -0.749 0.256
H -2.856 0.802 -0.613
H -0.959 -0.023 -2.001
H -1.615 -1.646 -1.700
H -0.406 -1.729 0.479
H 1.362 0.315 -0.950
H 1.569 -1.422 -1.047
H 3.803 -0.305 1.394

### C#C[C@H]1CC[C@H]1CO, C7H10O

Vibrational wavenumbers, cm⁻¹: 110, 134, 158, 208, 249, 325, 449, 485, 509, 555, 642, 648, 717, 756, 785, 890, 941, 965, 983, 1005, 1056, 1091, 1104, 1148, 1203, 1230, 1238, 1264, 1277, 1296, 1339, 1369, 1407, 1423, 1478, 1500, 1502, 2159, 3022, 3065, 3075, 3081, 3086, 3089, 3131, 3152, 3459, 3805
Zero-point energy: 404 kJ/mol
Entropy at 298.15 K (vibrations below 60 cm^-1 counted as 60): 364.9 J/(mol K)
Rotational constants (GHz): 2.765, 2.008, 1.477

18
C#C[C@H]1CC[C@H]1CO
C -1.161 -2.600 -0.274
C -0.915 -1.461 -0.592
C -0.586 -0.082 -0.912
C -1.239 1.045 -0.067
C 0.130 1.757 -0.004
C 0.819 0.460 -0.490
C 1.514 -0.331 0.599
O 0.719 -0.515 1.760
H -1.394 -3.605 -0.022
H -0.749 0.090 -1.975
H -2.061 1.575 -0.540
H -1.549 0.681 0.908
H 0.216 2.566 -0.726
H 0.438 2.112 0.977
H 1.514 0.577 -1.322
H 1.839 -1.297 0.202
H 2.400 0.215 0.923
H 0.067 -1.189 1.553